Computed electron affinities of radicals (isolated molecules, 298.15 K, from a machine-learned potential, ±2 kJ/mol):

{"radical": "[NH]N1CC(CN)CC1=O", "anion": "[NH-]N1CC(CN)CC1=O", "electron_affinity_kj_per_mol": 104}
{"radical": "[NH]CC1CC(=O)N(N)C1", "anion": "[NH-]CC1CC(=O)N(N)C1", "electron_affinity_kj_per_mol": 116}
{"radical": "NCC1[CH]C(=O)N(N)C1", "anion": "NCC1[CH-]C(=O)N(N)C1", "electron_affinity_kj_per_mol": 178}